Reaction enthalpies from bond strengths (calculated, gas phase, 298.15 K, bond dissociation enthalpies in kJ/mol, ±2 kJ/mol)

C#CCC(=O)C=CCS(C)(=O)=O + chloromethane, CCl -> methane, C + C#CC(Cl)C(=O)C=CCS(C)(=O)=O: ΔH 4.4 kJ/mol
  broken: H-C in C#CCC(=O)C=CCS(C)(=O)=O 349.7, C-Cl in chloromethane, CCl 349.7
  formed: H-C in methane, C 438.0, C-Cl in C#CC(Cl)C(=O)C=CCS(C)(=O)=O 257.0

C#CCC(=O)C=CCc1ccccc1 + water, O -> hydroxyacetylene, C#CO + CC(=O)C=CCc1ccccc1: ΔH 75.3 kJ/mol
  broken: C-C in C#CCC(=O)C=CCc1ccccc1 492.0, O-H in water, O 496.4
  formed: C-O in hydroxyacetylene, C#CO 512.3, C-H in CC(=O)C=CCc1ccccc1 400.8

C#CCC=CC(=O)CC=O + chloromethane, CCl -> CC=CC(=O)CC=O + chloromethylacetylene, C#CCCl: ΔH 5.8 kJ/mol
  broken: C-C in C#CCC=CC(=O)CC=O 378.4, C-Cl in chloromethane, CCl 349.7
  formed: C-C in CC=CC(=O)CC=O 431.0, C-Cl in chloromethylacetylene, C#CCCl 291.3

C#CCC=CC(=O)CCC + bromine, BrBr -> C#CCC=CC(=O)CBr + bromoethane, CCBr: ΔH -17.1 kJ/mol
  broken: C-C in C#CCC=CC(=O)CCC 347.3, Br-Br in bromine, BrBr 192.5
  formed: C-Br in C#CCC=CC(=O)CBr 260.4, C-Br in bromoethane, CCBr 296.5